# Electron affinities of radicals (computed, gas phase, 298.15 K, ±0.5 kcal/mol)

radical	anion	electron affinity (kcal/mol)
[CH2]C(=O)Oc1coc(N)n1	[CH2-]C(=O)Oc1coc(N)n1	49.1
CC(=O)Oc1coc([NH])n1	CC(=O)Oc1coc([NH-])n1	51.7
[CH2]C(=O)Oc1coc(OC(C)=O)n1	[CH2-]C(=O)Oc1coc(OC(C)=O)n1	55.2
[CH2]C(=O)Oc1nc(OC(C)=O)co1	[CH2-]C(=O)Oc1nc(OC(C)=O)co1	59.1
[CH2]C(=O)Oc1coc(S)n1	[CH2-]C(=O)Oc1coc(S)n1	53.5
CC(=O)Oc1coc([S])n1	CC(=O)Oc1coc([S-])n1	67.3
[CH2]C(=O)Oc1coc([N+](=O)[O-])n1	[CH2-]C(=O)Oc1coc([N+](=O)[O-])n1	63.8